Calculated bond strengths of c1ccn(C2CCC2)c1 (gas phase, 298.15 K, ±2 kJ/mol):

bond: radicals formed | bond dissociation enthalpy (kJ/mol)
- C-N: C1=C[N]C=C1 + [CH]1CCC1 | 346
- C-H: [c]1ccn(C2CCC2)c1 + hydrogen atom, [H] | 498
- C-H: [c]1cccn1C1CCC1 + hydrogen atom, [H] | 499
- C-H: c1ccn([C]2CCC2)c1 + hydrogen atom, [H] | 389
- C-H: [CH]1CCC1n1cccc1 + hydrogen atom, [H] | 421
- C-H: [CH]1CC(n2cccc2)C1 + hydrogen atom, [H] | 421